Geometry (computed, isolated molecules, Å, at the energy minimum)

C=Cc1cc(OC)cc([C@@H](C=C)Oc2nnc3ncccc3n2)c1, C18H16N4O2:

Rotational constants (GHz): 0.296, 0.158, 0.148

40
C18H16N4O2
H -4.410 0.267 1.257
C -0.689 -0.400 1.065
C -0.427 2.392 0.087
O -0.182 -3.770 -0.316
C 0.494 -0.270 1.776
C -1.390 -3.943 -1.030
H 4.542 -1.766 3.269
H -2.111 0.704 3.249
H -2.325 0.653 0.176
H 2.791 -0.142 3.002
N 1.757 4.018 -2.786
C -0.025 -2.598 0.355
N 0.960 4.070 -0.622
H -1.881 -1.643 -0.208
C 1.103 2.220 -4.258
C -2.607 0.602 2.291
H -2.253 -3.892 -0.364
H -4.520 0.267 3.102
C -3.914 0.367 2.214
C 3.663 -2.010 2.692
H 2.409 3.888 -4.713
N 0.262 3.559 0.332
H -1.335 -4.930 -1.476
C 2.684 -1.114 2.535
C 0.267 2.249 -2.032
C 0.331 1.628 -3.297
H 0.697 0.641 2.323
C -1.727 0.699 1.086
C 1.168 -2.465 1.061
C 1.798 3.418 -3.953
C 0.994 3.432 -1.834
H -1.495 -3.194 -1.817
O -1.094 1.992 1.167
H 1.193 1.791 -5.246
C 1.439 -1.304 1.777
H 1.871 -3.284 1.024
H 3.617 -2.998 2.258
N -0.474 1.717 -1.027
H -0.220 0.713 -3.465
C -0.959 -1.565 0.350

C=Cc1cc(OC)nc(C(=O)N2CC[C@@H]3CC[C@@H]32)c1, C15H18N2O2:

Rotational constants (GHz): 0.607, 0.264, 0.204

37
C15H18N2O2
C 0.329 -1.514 2.846
N -0.045 -0.747 1.651
C -1.066 -1.409 0.836
C -1.276 -2.750 1.576
C 0.793 0.257 1.296
C -0.499 -2.189 -0.369
H 0.422 -0.846 3.699
H -0.067 3.074 -3.112
C 0.154 2.515 -2.214
C 1.582 1.816 -0.435
O 1.760 0.547 1.994
H -2.293 -3.128 1.513
C -0.327 -3.421 0.550
H 0.385 -1.774 -0.848
H -3.895 0.959 -2.341
H -1.585 -2.151 3.614
H 1.307 -1.974 2.695
H 4.394 4.202 -2.201
H -1.271 -2.348 -1.122
H 4.020 3.036 -0.822
C 2.442 3.422 -2.182
N -0.664 0.975 -0.563
H -2.692 -0.200 -1.713
H 0.688 -3.512 0.935
C 1.393 2.576 -1.600
C -0.780 -2.549 2.995
C -0.836 1.701 -1.647
C 0.543 1.039 0.033
H -3.244 1.135 -0.687
H 2.506 1.821 0.121
H 2.157 3.968 -3.074
H -1.913 -0.757 0.661
C 3.683 3.557 -1.706
H -0.638 -4.384 0.153
O -2.026 1.682 -2.278
H -0.419 -3.467 3.457
C -3.021 0.838 -1.710

C=Cc1cc(OC)nc(C(=O)N2CC[C@@H]3CC[C@H]32)c1, C15H18N2O2:

Rotational constants (GHz): 0.574, 0.266, 0.208

37
C15H18N2O2
C -0.410 -5.336 0.671
H 3.110 1.247 1.808
C 0.846 -0.211 1.500
H -2.186 -4.925 -0.350
N -1.221 -0.233 0.199
C -1.262 -3.042 0.190
C -2.200 -0.907 -0.367
H 1.850 2.076 2.711
C 0.818 1.688 -0.208
H 2.841 1.682 -0.711
O 1.406 -0.703 2.474
H -3.098 -2.781 -0.916
H 3.431 3.459 0.917
H -0.273 1.216 -2.131
C -0.230 -2.334 0.828
H 0.472 -4.975 1.179
O -3.222 -0.242 -0.941
C 2.193 1.828 1.709
H -0.534 -6.406 0.595
C -2.265 -2.307 -0.417
C 1.459 2.720 -1.921
C -0.249 -0.957 0.791
C 2.416 3.082 0.808
H -3.181 1.454 0.255
H 1.363 0.516 -1.993
N 1.170 1.002 1.017
H 0.009 2.398 -0.005
C 0.720 1.347 -1.710
C -1.321 -4.508 0.151
H -4.134 1.515 -1.254
H 2.136 2.809 -2.765
H 0.571 -2.823 1.360
C -3.212 1.174 -0.796
C 2.077 2.444 -0.525
H 1.713 3.874 1.065
H -2.354 1.613 -1.300
H 0.750 3.547 -1.920

C=Cc1cc(OC)nc2c1[C@@H](CC)[C@@H](Cl)N[C@@H]2[P@@](C)CBr, C15H21BrClN2OP:

Rotational constants (GHz): 0.315, 0.132, 0.101

42
C15H21BrClN2OP
H -1.562 2.599 0.853
C -0.515 4.238 -0.745
C -2.867 -1.640 2.982
P 0.278 2.707 -1.390
H -2.906 -2.450 3.708
H 2.164 3.701 -0.119
H 4.639 -0.360 -2.975
H -0.721 -1.641 2.746
H 1.336 -3.113 -1.839
H -2.481 -0.822 0.409
N 1.573 0.102 -0.964
H -1.599 4.150 -0.797
O 3.029 -1.228 -2.152
C -1.653 0.718 1.537
C 1.084 -2.208 -1.306
C 0.440 0.203 -0.243
C -0.990 -3.260 -0.502
C 0.073 1.616 0.122
H -2.048 -3.029 -0.467
H 0.744 1.969 0.918
C 3.792 -0.046 -2.375
N -1.321 1.668 0.547
C -0.378 -0.872 0.071
H -0.211 4.477 0.277
C 1.896 -1.079 -1.443
H 3.204 0.698 -2.911
H -2.647 0.921 1.920
H 2.675 2.340 -1.156
C -0.069 -2.110 -0.550
C -0.608 -4.539 -0.530
H -2.897 -0.704 3.538
H -1.567 -2.745 1.693
C 2.027 3.204 -1.077
H 0.437 -4.818 -0.530
H 4.134 0.377 -1.432
H -0.219 5.061 -1.394
H -3.766 -1.702 2.366
Cl -0.590 0.941 3.053
Br 2.602 4.473 -2.437
H -1.337 -5.336 -0.535
C -1.611 -1.750 2.127
C -1.563 -0.710 1.002